Electron affinities of radicals (calculated, gas phase, 298.15 K, ±0.02 eV)

radical	anion	electron affinity (eV)
C1CC2C[N]CC2CN1	C1CC2C[N-]CC2CN1	0.633
C1CC2CNCC2C[N]1	C1CC2CNCC2C[N-]1	0.998